Geometry (computed, gas phase, Å, at the energy minimum):

43
C14H20F3N3O2S
C 0.759 0.472 0.632
H 1.338 0.469 -1.441
F 1.770 -2.092 -1.723
C -2.606 1.838 -2.363
H 1.425 2.868 -0.334
H -1.899 -2.390 4.115
C -0.500 -1.444 2.696
C 1.885 -0.865 3.155
C -1.866 1.624 -1.031
F 2.071 -3.440 -0.083
H -2.316 0.719 -4.240
O 0.942 2.713 -2.343
C 1.006 -1.018 0.767
H -2.549 1.330 -0.237
H -2.215 2.723 -2.865
H -2.383 -1.752 1.940
H -0.243 0.922 -3.236
H -0.618 -3.517 3.457
H -0.119 0.750 1.219
C 0.920 -1.549 2.196
H -3.677 1.972 -2.225
H 1.621 0.182 3.303
H -2.880 -0.254 -2.882
C 0.554 0.905 -0.820
H 1.612 1.000 1.063
C 0.629 2.419 -0.923
N -0.864 0.263 -2.781
N 1.046 5.098 -2.900
S -0.948 3.075 -0.415
N -1.495 -2.238 1.958
C -1.162 -2.590 3.350
H 2.906 -0.912 2.780
C -2.239 0.583 -3.164
H -1.156 -0.420 -0.847
H 1.856 -1.354 4.128
C 2.475 -2.273 -0.600
C 0.990 3.973 -2.622
C -0.824 0.497 -1.339
H 1.166 -2.611 2.136
O 2.347 -1.254 0.255
H 0.298 -1.580 0.158
H -0.809 -0.459 3.032
F 3.751 -2.383 -0.927
SMILES: C[C@@H]([C@@H]1CN1)[C@@H](C[C@H]1[C@@H]2NCC[C@@H]2S[C@@H]1OC#N)OC(F)(F)F